Proton affinities (computed, isolated molecules, 298.15 K, from a machine-learned potential, ±0.5 kcal/mol)

Nc1ccnc(C(=O)O)c1

| ion formed | atom | proton affinity (kcal/mol) |
| --- | --- | --- |
| Nc1cc[nH+]c(C(=O)O)c1 | N | 229.4 |
| Nc1ccnc(C(O)=[OH+])c1 | O | 207.1 |
| [NH3+]c1ccnc(C(=O)O)c1 | N | 192.9 |

Nc1ccnc(C2CC2)c1

| ion formed | atom | proton affinity (kcal/mol) |
| --- | --- | --- |
| Nc1cc[nH+]c(C2CC2)c1 | N | 238.0 |
| [NH3+]c1ccnc(C2CC2)c1 | N | 204.2 |

Nc1ccnc(C=O)c1

| ion formed | atom | proton affinity (kcal/mol) |
| --- | --- | --- |
| Nc1cc[nH+]c(C=O)c1 | N | 229.7 |
| Nc1ccnc(C=[OH+])c1 | O | 206.7 |
| [NH3+]c1ccnc(C=O)c1 | N | 195.9 |

Nc1ccnc(CO)c1

| ion formed | atom | proton affinity (kcal/mol) |
| --- | --- | --- |
| Nc1cc[nH+]c(CO)c1 | N | 237.7 |
| [NH3+]c1ccnc(CO)c1 | N | 202.3 |

Nc1ccnc(N)c1

| ion formed | atom | proton affinity (kcal/mol) |
| --- | --- | --- |
| Nc1cc[nH+]c(N)c1 | N | 236.7 |
| Nc1ccnc([NH3+])c1 | N | 213.9 |
| Nc1cc([NH3+])ccn1 | N | 205.7 |

Nc1ccnc([N+](=O)[O-])c1

| ion formed | atom | proton affinity (kcal/mol) |
| --- | --- | --- |
| Nc1cc[nH+]c([N+](=O)[O-])c1 | N | 221.8 |
| [NH3+]c1ccnc([N+](=O)[O-])c1 | N | 189.3 |

O=C(O)c1cc(-c2ccccc2)ccn1

| ion formed | atom | proton affinity (kcal/mol) |
| --- | --- | --- |
| O=C(O)c1cc(-c2ccccc2)cc[nH+]1 | N | 224.4 |
| OC(=[OH+])c1cc(-c2ccccc2)ccn1 | O | 205.4 |

O=C(O)c1cc(Cc2ccccc2)ccn1

| ion formed | atom | proton affinity (kcal/mol) |
| --- | --- | --- |
| O=C(O)c1cc(Cc2ccccc2)cc[nH+]1 | N | 224.4 |
| OC(=[OH+])c1cc(Cc2ccccc2)ccn1 | O | 206.5 |

O=C(O)c1cc(F)ccn1

| ion formed | atom | proton affinity (kcal/mol) |
| --- | --- | --- |
| O=C(O)c1cc(F)cc[nH+]1 | N | 214.8 |
| OC(=[OH+])c1cc(F)ccn1 | O | 198.0 |

O=C(O)c1cc(O)ccn1

| ion formed | atom | proton affinity (kcal/mol) |
| --- | --- | --- |
| O=C(O)c1cc(O)cc[nH+]1 | N | 221.3 |
| OC(=[OH+])c1cc(O)ccn1 | O | 202.4 |
| O=C(O)c1cc([OH2+])ccn1 | O | 161.0 |

O=C(O)c1cc([N+](=O)[O-])ccn1

| ion formed | atom | proton affinity (kcal/mol) |
| --- | --- | --- |
| O=C(O)c1cc([N+](=O)[O-])cc[nH+]1 | N | 207.4 |
| O=[N+]([O-])c1ccnc(C(O)=[OH+])c1 | O | 193.5 |

O=C(O)c1ccnc(C2CC2)c1

| ion formed | atom | proton affinity (kcal/mol) |
| --- | --- | --- |
| O=C(O)c1cc[nH+]c(C2CC2)c1 | N | 223.6 |
| OC(=[OH+])c1ccnc(C2CC2)c1 | O | 192.0 |